Calculated effects of one substituent (isolated molecules, 298.15 K, machine-learned potential, ±2 kJ/mol)

Bond dissociation enthalpy

| substituent | molecule | product | bond dissociation enthalpy (kJ/mol) |
| --- | --- | --- | --- |
| methylsulfonyl | CS(=O)(=O)CC(N)c1ccco1 | CS(=O)(=O)C[C](N)c1ccco1 + [H] | 318 |
| H | CC(N)c1ccco1 | C[C](N)c1ccco1 + [H] | 326 |
| 4-methylphenyl | Cc1ccc(CC(N)c2ccco2)cc1 | Cc1ccc(C[C](N)c2ccco2)cc1 + [H] | 328 |
| acetamido | CC(=O)NCC(N)c1ccco1 | CC(=O)NC[C](N)c1ccco1 + [H] | 328 |
| 4-methoxyphenyl | COc1ccc(CC(N)c2ccco2)cc1 | COc1ccc(C[C](N)c2ccco2)cc1 + [H] | 329 |
| cyclopropyl | NC(CC1CC1)c1ccco1 | N[C](CC1CC1)c1ccco1 + [H] | 334 |
| 2-thienyl | NC(Cc1cccs1)c1ccco1 | N[C](Cc1cccs1)c1ccco1 + [H] | 334 |
| 4-aminophenyl | Nc1ccc(CC(N)c2ccco2)cc1 | N[C](Cc1ccc(N)cc1)c1ccco1 + [H] | 335 |

Deprotonation enthalpy

| substituent | molecule | product | deprotonation enthalpy (kJ/mol) |
| --- | --- | --- | --- |
| methylsulfonyl | CN(CS(C)(=O)=O)C(=O)CC(=O)O | CN(CS(C)(=O)=O)C(=O)[CH-]C(=O)O | 1366 |
| nitro | CN(C[N+](=O)[O-])C(=O)CC(=O)O | CN(C[N+](=O)[O-])C(=O)[CH-]C(=O)O | 1373 |
| cyano | CN(CC#N)C(=O)CC(=O)O | CN(CC#N)C(=O)[CH-]C(=O)O | 1382 |
| fluoro | CN(CF)C(=O)CC(=O)O | CN(CF)C(=O)[CH-]C(=O)O | 1394 |
| acetoxy | CC(=O)OCN(C)C(=O)CC(=O)O | CC(=O)OCN(C)C(=O)[CH-]C(=O)O | 1399 |
| phenyl | CN(Cc1ccccc1)C(=O)CC(=O)O | CN(Cc1ccccc1)C(=O)[CH-]C(=O)O | 1414 |
| aminomethyl | CN(CCN)C(=O)CC(=O)O | CN(CCN)C(=O)[CH-]C(=O)O | 1416 |
| methyl | CCN(C)C(=O)CC(=O)O | CCN(C)C(=O)[CH-]C(=O)O | 1426 |

| substituent | molecule | product | deprotonation enthalpy (kJ/mol) |
| --- | --- | --- | --- |
| nitro | C=CC(OC(C)=O)[N+](=O)[O-] | C=C[C-](OC(C)=O)[N+](=O)[O-] | 1414 |
| formyl | C=CC(C=O)OC(C)=O | C=C[C-](C=O)OC(C)=O | 1432 |
| methylsulfonyl | C=CC(OC(C)=O)S(C)(=O)=O | C=C[C-](OC(C)=O)S(C)(=O)=O | 1455 |
| acetyl | C=CC(OC(C)=O)C(C)=O | C=C[C-](OC(C)=O)C(C)=O | 1460 |
| carbamoyl | C=CC(OC(C)=O)C(N)=O | C=C[C-](OC(C)=O)C(N)=O | 1462 |
| carboxy | C=CC(OC(C)=O)C(=O)O | C=C[C-](OC(C)=O)C(=O)O | 1462 |
| cyano | C=CC(C#N)OC(C)=O | C=C[C-](C#N)OC(C)=O | 1470 |
| methoxycarbonyl | C=CC(OC(C)=O)C(=O)OC | C=C[C-](OC(C)=O)C(=O)OC | 1475 |